Enthalpies of isomers of C7H12O2 (calculated, gas phase, 298.15 K, from a machine-learned potential, ±0.19 kcal/mol)

| isomer | relative enthalpy (kcal/mol) |
| --- | --- |
| C=CC[C@H]1O[C@H]1CCO | 0.9 |
| C=CC[C@H]1O[C@@H]1CCO | 0.0 |